# Tautomers, calculated (gas phase, 298.15 K, from a machine-learned potential, ±0.4 kcal/mol)

| tautomer A | tautomer B | ΔH (A to B) (kcal/mol) | ΔG (A to B) (kcal/mol) | B at equilibrium (%) |
| --- | --- | --- | --- | --- |
| CSC(O)=CCO | CSC(=O)CCO | -20.0 | -19.8 | >99 |
| CSC(O)=CF | CSC(=O)CF | -22.0 | -22.0 | >99 |
| CSC(O)=CN(C)C | CSC(=O)CN(C)C | -16.1 | -15.8 | >99 |
| CSC(O)=CNC(C)=O | CSC(=O)CNC(C)=O | -14.1 | -15.2 | >99 |
| CSC(O)=CN=C(C)O | CSC(=O)CNC(C)=O | -24.8 | -25.5 | >99 |
| C=C(O)NCC(=O)SC | CSC(=O)CNC(C)=O | -24.8 | -25.6 | >99 |
| CSC(=O)CN=C(C)O | CSC(=O)CNC(C)=O | -12.4 | -14.0 | >99 |
| CSC(O)=CP(C)C | CSC(=O)CP(C)C | -17.1 | -16.8 | >99 |
| CSC(O)=CS(C)(=O)=O | CSC(=O)CS(C)(=O)=O | -11.3 | -11.8 | >99 |